# Isomers (calculated, isolated molecules, 298.15 K)

## C12H11F5N4O3 (±0.3 kcal/mol)

isomer: ΔH relative to the lowest isomer listed (kcal/mol)
- C[C@H]1[C@H]2[C@H](OC(F)(F)F)c3nncnc3[C@@]2([N+](=O)[O-])C[C@@H]1C(F)F: 0.0
- C[C@H]1[C@H]2[C@@H](OC(F)(F)F)c3nncnc3[C@@]2([N+](=O)[O-])C[C@@H]1C(F)F: 0.9
- C[C@H]1[C@H]2[C@H](OC(F)(F)F)c3nncnc3[C@]2([N+](=O)[O-])C[C@@H]1C(F)F: 10.1
- C[C@H]1[C@@H]2[C@H](OC(F)(F)F)c3nncnc3[C@@]2([N+](=O)[O-])C[C@@H]1C(F)F: 11.1

## C8H17NO (±0.5 kcal/mol)

- CN(C)[C@@H]1CC[C@H](O)CC1: 0.0
- C/N=C(\CCOC)C(C)C: 15.9

## C10H18O3 (±0.6 kcal/mol)

- CC(C)(C)[C@H]1CCC[C@@H](C(=O)O)O1: 0.0
- CC(=O)O[C@H](CC(C)(C)C)C(C)=O: 2.7
- COC[C@@H]1CC[C@@H](OC(C)=O)CC1: 11.6
- CC(C)(C)CC(=O)C(=O)CCCO: 20.1

## C11H6F3N5O2 (±0.3 kcal/mol)

- C/C=C/c1c(C#N)cnc(C(F)(F)F)c1Oc1nnno1: 0.0
- C/C=C\c1c(C#N)cnc(C(F)(F)F)c1Oc1nnno1: 0.6

## C17H19ClN2OS (±0.3 kcal/mol)

- O/N=C/c1ccc2c(N[C@H](Cl)[C@H]3CCCCS3)cccc2c1: 0.0
- O/N=C/c1ccc2c(N[C@H](Cl)[C@@H]3CCCCS3)cccc2c1: 0.6
- O/N=C\c1ccc2c(N[C@H](Cl)[C@@H]3CCCCS3)cccc2c1: 1.2
- O/N=C\c1ccc2c(N[C@H](Cl)[C@H]3CCCCS3)cccc2c1: 2.7

## C7H13NO3 (±0.2 kcal/mol)

- COC(=O)[C@H]1CO[C@H](CN)C1: 0.0
- COC(=O)[C@H]1CO[C@@H](CN)C1: 0.3